Electron affinities of radicals, calculated (gas phase, 298.15 K, ±0.5 kcal/mol)

radical	anion	electron affinity (kcal/mol)
CSc1ccc([N]C(C)=O)nc1	CSc1ccc([N-]C(C)=O)nc1	67.9
[CH2]C(=O)Nc1ccc(SC)cn1	[CH2-]C(=O)Nc1ccc(SC)cn1	50.6
c1onc2c1CC[N]2	c1onc2c1CC[N-]2	41.6